# Computed deprotonation enthalpies (isolated molecules, 298.15 K, ±0.5 kcal/mol)

## NC(=O)CN=CCF

| ion formed | atom | deprotonation enthalpy (kcal/mol) |
| --- | --- | --- |
| NC(=O)[CH-]N=CCF | C | 349.8 |
| [NH-]C(=O)CN=CCF | N | 356.2 |

## OCCC(O)CS

| ion formed | atom | deprotonation enthalpy (kcal/mol) |
| --- | --- | --- |
| OCCC(O)C[S-] | S | 338.5 |
| [O-]C(CS)CCO | O | 354.4 |

## C[Si](C)(C)CC(N)=S

| ion formed | atom | deprotonation enthalpy (kcal/mol) |
| --- | --- | --- |
| C[Si](C)(C)CC([NH-])=S | N | 343.6 |

## CC(=O)OCOC(=O)NCC=O

| ion formed | atom | deprotonation enthalpy (kcal/mol) |
| --- | --- | --- |
| CC(=O)OCOC(=O)[N-]CC=O | N | 344.6 |
| CC(=O)OCOC(=O)N[CH-]C=O | C | 347.2 |
| [CH2-]C(=O)OCOC(=O)NCC=O | C | 361.6 |

## OCC1C=CC=C1

| ion formed | atom | deprotonation enthalpy (kcal/mol) |
| --- | --- | --- |
| [O-]CC1C=CC=C1 | O | 370.1 |